Computed enthalpies of isomers (gas phase, 298.15 K)

C5H7NO5S (±0.5 kcal/mol)

{"isomer": "CS(=O)(=O)[C@H](O)C(=O)OCC#N", "delta_h_relative_to_the_lowest_isomer_listed_kcal_per_mol": 30.4}
{"isomer": "COC(=O)[C@H]1O[C@@]1(SC)[N+](=O)[O-]", "delta_h_relative_to_the_lowest_isomer_listed_kcal_per_mol": 104.1}
{"isomer": "CS(=O)(=O)C[C@](O)(C#N)C(=O)O", "delta_h_relative_to_the_lowest_isomer_listed_kcal_per_mol": 16.8}
{"isomer": "CS(=O)(=O)[C@H]1C(=O)NC(=O)[C@@H]1O", "delta_h_relative_to_the_lowest_isomer_listed_kcal_per_mol": 0.0}
{"isomer": "COC(=O)CSC(=O)C[N+](=O)[O-]", "delta_h_relative_to_the_lowest_isomer_listed_kcal_per_mol": 70.7}
{"isomer": "CS(=O)(=O)C(=O)CC(=O)C(N)=O", "delta_h_relative_to_the_lowest_isomer_listed_kcal_per_mol": 14.2}
{"isomer": "CS(=O)(=O)[C@H]1C(=O)N[C@@H]1C(=O)O", "delta_h_relative_to_the_lowest_isomer_listed_kcal_per_mol": 12.8}
{"isomer": "CS(=O)(=O)COC(=O)[C@H](O)C#N", "delta_h_relative_to_the_lowest_isomer_listed_kcal_per_mol": 32.2}
{"isomer": "C[S@](=O)CC(=O)/C=C(\\O)[N+](=O)[O-]", "delta_h_relative_to_the_lowest_isomer_listed_kcal_per_mol": 99.3}
{"isomer": "CS(=O)(=O)[C@](O)(C#N)CC(=O)O", "delta_h_relative_to_the_lowest_isomer_listed_kcal_per_mol": 15.1}
{"isomer": "CS(=O)(=O)COC(=O)OCC#N", "delta_h_relative_to_the_lowest_isomer_listed_kcal_per_mol": 28.5}
{"isomer": "C[S@](=O)CC(=O)O/N=C/C(=O)O", "delta_h_relative_to_the_lowest_isomer_listed_kcal_per_mol": 52.5}

C9H8Cl2O (±0.5 kcal/mol)

{"isomer": "O=C[C@H](Cl)Cc1ccc(Cl)cc1", "delta_h_relative_to_the_lowest_isomer_listed_kcal_per_mol": 1.0}
{"isomer": "O=CC[C@H](Cl)c1ccc(Cl)cc1", "delta_h_relative_to_the_lowest_isomer_listed_kcal_per_mol": 0.0}

C10H12O (±0.5 kcal/mol)

{"isomer": "CO/C(C)=C/c1ccccc1", "delta_h_relative_to_the_lowest_isomer_listed_kcal_per_mol": 18.3}
{"isomer": "C=C[C@@H]1C=C[C@H]([C@H]2CO2)C=C1", "delta_h_relative_to_the_lowest_isomer_listed_kcal_per_mol": 63.2}
{"isomer": "CCCc1cccc(C=O)c1", "delta_h_relative_to_the_lowest_isomer_listed_kcal_per_mol": 0.0}
{"isomer": "C=C(C)c1ccc(C(=C)C)o1", "delta_h_relative_to_the_lowest_isomer_listed_kcal_per_mol": 26.6}
{"isomer": "OC/C=C/Cc1ccccc1", "delta_h_relative_to_the_lowest_isomer_listed_kcal_per_mol": 16.6}
{"isomer": "C=Cc1ccccc1CCO", "delta_h_relative_to_the_lowest_isomer_listed_kcal_per_mol": 14.3}
{"isomer": "Oc1ccc(C2CCC2)cc1", "delta_h_relative_to_the_lowest_isomer_listed_kcal_per_mol": 16.4}
{"isomer": "COc1ccccc1C1CC1", "delta_h_relative_to_the_lowest_isomer_listed_kcal_per_mol": 29.3}
{"isomer": "CC#C[C@H]1C[C@H]1/C=C/C(C)=O", "delta_h_relative_to_the_lowest_isomer_listed_kcal_per_mol": 65.2}
{"isomer": "C=COCCc1ccccc1", "delta_h_relative_to_the_lowest_isomer_listed_kcal_per_mol": 20.7}
{"isomer": "C#CC[C@@H]1C=C[C@@H](OC)C=C1", "delta_h_relative_to_the_lowest_isomer_listed_kcal_per_mol": 73.0}
{"isomer": "C#C/C=C(\\CC(C)=O)C1CC1", "delta_h_relative_to_the_lowest_isomer_listed_kcal_per_mol": 68.2}

C5H7F3N2O (±0.2 kcal/mol)

{"isomer": "CC(=O)N[C@H]1C[N@]1C(F)(F)F", "delta_h_relative_to_the_lowest_isomer_listed_kcal_per_mol": 0.0}
{"isomer": "CC(=O)N[C@H]1C[N@@]1C(F)(F)F", "delta_h_relative_to_the_lowest_isomer_listed_kcal_per_mol": 2.4}

C10H10O2S (±0.2 kcal/mol)

{"isomer": "O=C(O)c1cccc(/C=C/CS)c1", "delta_h_relative_to_the_lowest_isomer_listed_kcal_per_mol": 0.0}
{"isomer": "O=C(O)c1cccc(/C=C\\CS)c1", "delta_h_relative_to_the_lowest_isomer_listed_kcal_per_mol": 2.0}

C9H10N2OS (±0.6 kcal/mol)

{"isomer": "N#CCCC(=N)OCc1cccs1", "delta_h_relative_to_the_lowest_isomer_listed_kcal_per_mol": 35.1}
{"isomer": "CS/C=N/C(=O)Cc1ccncc1", "delta_h_relative_to_the_lowest_isomer_listed_kcal_per_mol": 27.9}
{"isomer": "S=C(Nc1ccccc1)N[C@H]1CO1", "delta_h_relative_to_the_lowest_isomer_listed_kcal_per_mol": 43.4}
{"isomer": "CN(c1ccoc1)c1csc(N)c1", "delta_h_relative_to_the_lowest_isomer_listed_kcal_per_mol": 52.5}
{"isomer": "N#C[C@](N)(S)COc1ccccc1", "delta_h_relative_to_the_lowest_isomer_listed_kcal_per_mol": 37.6}
{"isomer": "CSc1nc2ccc(CO)cc2[nH]1", "delta_h_relative_to_the_lowest_isomer_listed_kcal_per_mol": 13.6}
{"isomer": "CO/C(Cc1cccs1)=N/CC#N", "delta_h_relative_to_the_lowest_isomer_listed_kcal_per_mol": 44.5}
{"isomer": "CC(=O)NC(=S)Nc1ccccc1", "delta_h_relative_to_the_lowest_isomer_listed_kcal_per_mol": 0.0}

C13H14O (±0.2 kcal/mol)

{"isomer": "C=C[C@H](C=O)/C=C/c1ccc(C)cc1", "delta_h_relative_to_the_lowest_isomer_listed_kcal_per_mol": 0.0}
{"isomer": "C=C[C@H](C=O)/C=C\\c1ccc(C)cc1", "delta_h_relative_to_the_lowest_isomer_listed_kcal_per_mol": 1.3}

C13H17FO2 (±0.7 kcal/mol)

{"isomer": "C[C@H](CCc1ccccc1)OC(=O)CCF", "delta_h_relative_to_the_lowest_isomer_listed_kcal_per_mol": 8.5}
{"isomer": "CC(C)(C)COC(=O)Cc1ccc(F)cc1", "delta_h_relative_to_the_lowest_isomer_listed_kcal_per_mol": 6.6}
{"isomer": "O[C@@H](C1CCC1)[C@H](O)Cc1ccc(F)cc1", "delta_h_relative_to_the_lowest_isomer_listed_kcal_per_mol": 38.1}
{"isomer": "CC(C)(C)C[C@H](C(=O)O)c1ccc(F)cc1", "delta_h_relative_to_the_lowest_isomer_listed_kcal_per_mol": 0.0}
{"isomer": "COC(Cc1ccc(F)cc1)(OC)C1CC1", "delta_h_relative_to_the_lowest_isomer_listed_kcal_per_mol": 54.9}
{"isomer": "CC(=O)O[C@H](Cc1ccc(F)cc1)C(C)C", "delta_h_relative_to_the_lowest_isomer_listed_kcal_per_mol": 5.3}
{"isomer": "CC(C)(C)CC(=O)OCc1ccc(F)cc1", "delta_h_relative_to_the_lowest_isomer_listed_kcal_per_mol": 7.5}
{"isomer": "CC(=O)O[C@H](CC(C)C)c1ccc(F)cc1", "delta_h_relative_to_the_lowest_isomer_listed_kcal_per_mol": 6.5}